Enthalpies of isomers (calculated, isolated molecules, 298.15 K):

**C11H11F3 (±3 kJ/mol)**

isomer	enthalpy above the lowest of these (kJ/mol)
C=C(C)Cc1cccc(C(F)(F)F)c1	10.6
C=CCCc1cccc(C(F)(F)F)c1	26.1
FC(F)(F)Cc1cccc(C2CC2)c1	33.7
C=Cc1cccc(CCC(F)(F)F)c1	0.0
CC/C=C/c1cccc(C(F)(F)F)c1	9.4
C=CCc1cccc(CC(F)(F)F)c1	11.7

**C12H12ClF3N2S (±1.2 kJ/mol)**

isomer	enthalpy above the lowest of these (kJ/mol)
C[C@@H]1S[C@H](/N=N/c2ccccc2)C[C@@]1(Cl)C(F)(F)F	4.4
C[C@@H]1S[C@@H](/N=N/c2ccccc2)C[C@@]1(Cl)C(F)(F)F	0.0
C[C@@H]1S[C@@H](/N=N/c2ccccc2)C[C@]1(Cl)C(F)(F)F	10.2

**C10H15NSi (±2 kJ/mol)**

isomer	enthalpy above the lowest of these (kJ/mol)
C#CCc1ccc([Si](C)(C)C)[nH]1	113.4
C=Cc1ncccc1[Si](C)(C)C	0.0

**C4H8Cl2O (±1.4 kJ/mol)**

isomer	enthalpy above the lowest of these (kJ/mol)
CO[C@@H](Cl)CCCl	33.0
COC[C@@H](Cl)CCl	56.9
O[C@@H](CCl)CCCl	0.0
OC[C@@H](Cl)CCCl	4.2
OCCCC(Cl)Cl	24.5
OCC[C@@H](Cl)CCl	11.6